Reaction enthalpies from bond strengths (computed, isolated molecules, 298.15 K, bond dissociation enthalpies in kJ/mol, from a machine-learned potential, ±2 kJ/mol)

O=C1CCC([N+](=O)[O-])CC1O + hydrogen ([H][H]) -> water (O) + O=C1CCC([N+](=O)[O-])CC1: ΔH -72.0 kJ/mol
  broken: O-C in O=C1CCC([N+](=O)[O-])CC1O 372.1, H-H in hydrogen ([H][H]) 435.4
  formed: O-H in water (O) 496.4, C-H in O=C1CCC([N+](=O)[O-])CC1 383.1